Calculated conformers (gas phase, atoms numbered as in the SMILES, hydrogens last, ±0.1 kcal/mol):

CCNCc1cnc(N(/C=N/c2cc[nH]n2)B(O)OC(F)F)o1:

conformer: shape | energy above the lowest (kcal/mol)
- 1: C1-C2-N3-C4 177°; C2-N3-C4-C5 -56°; N3-C4-C5-C6 122°; N7-C8-N9-C10 35°; C8-N9-C10-N11 -178°; hydrogen bond O18-H···N11 1.79 Å | 0.00
- 2: C1-C2-N3-C4 -77°; C2-N3-C4-C5 -180°; N3-C4-C5-C6 108°; N7-C8-N9-C10 30°; C8-N9-C10-N11 174°; hydrogen bond O18-H···N11 1.77 Å | 5.27
- 3: C1-C2-N3-C4 -62°; C2-N3-C4-C5 -65°; N3-C4-C5-C6 119°; N7-C8-N9-C10 178°; C8-N9-C10-N11 149°; hydrogen bond O18-H···N7 1.82 Å | 8.01
- 4: C1-C2-N3-C4 176°; C2-N3-C4-C5 61°; N3-C4-C5-C6 96°; N7-C8-N9-C10 92°; C8-N9-C10-N11 2° | 10.45

CCNCc1cocn1:

- 1: C1-C2-N3-C4 -178°; C2-N3-C4-C5 62°; N3-C4-C5-C6 -122° | 0.00
- 2: C1-C2-N3-C4 -178°; C2-N3-C4-C5 169°; N3-C4-C5-C6 119° | 0.44
- 3: C1-C2-N3-C4 71°; C2-N3-C4-C5 58°; N3-C4-C5-C6 -119° | 0.61
- 4: C1-C2-N3-C4 72°; C2-N3-C4-C5 164°; N3-C4-C5-C6 121° | 1.04
- 5: C1-C2-N3-C4 180°; C2-N3-C4-C5 66°; N3-C4-C5-C6 99° | 1.50

CCNN(c1nnns1)C(C)(C)C:

- 1: C1-C2-N3-N4 -171°; C2-N3-N4-C5 91°; N3-N4-C5-N6 -10°; N3-N4-C10-C11 -72° | 0.00
- 2: C1-C2-N3-N4 -177°; C2-N3-N4-C5 92°; N3-N4-C5-N6 -167°; N3-N4-C10-C11 97° | 0.04
- 3: C1-C2-N3-N4 -66°; C2-N3-N4-C5 102°; N3-N4-C5-N6 -166°; N3-N4-C10-C11 99° | 0.87
- 4: C1-C2-N3-N4 170°; C2-N3-N4-C5 -89°; N3-N4-C5-N6 -165°; N3-N4-C10-C11 90° | 1.67

CCNN[C@@H](Nc1nncc2cnccc12)n1ccc2c1CC2:

- 1: C1-C2-N3-N4 -74°; C2-N3-N4-C5 157°; N3-N4-C5-N6 -61°; N4-C5-N6-C7 -172°; C5-N6-C7-N8 18° | 0.00
- 2: C1-C2-N3-N4 177°; C2-N3-N4-C5 147°; N3-N4-C5-N6 166°; N4-C5-N6-C7 -70°; C5-N6-C7-N8 -2° | 1.63
- 3: C1-C2-N3-N4 73°; C2-N3-N4-C5 91°; N3-N4-C5-N6 61°; N4-C5-N6-C7 -155°; C5-N6-C7-N8 16° | 2.62
- 4: C1-C2-N3-N4 178°; C2-N3-N4-C5 145°; N3-N4-C5-N6 170°; N4-C5-N6-C7 -170°; C5-N6-C7-N8 19° | 2.84
- 5: C1-C2-N3-N4 -174°; C2-N3-N4-C5 90°; N3-N4-C5-N6 55°; N4-C5-N6-C7 -164°; C5-N6-C7-N8 21° | 4.10

CCNN[C@@H]1C[C@@]1(CCC(=O)OC1CSC1)C(F)(F)F:

- 1: C1-C2-N3-N4 63°; C2-N3-N4-C5 88°; N3-N4-C5-C6 159°; C6-C7-C8-C9 71°; C7-C8-C9-C10 -171° | 0.00
- 2: C1-C2-N3-N4 176°; C2-N3-N4-C5 164°; N3-N4-C5-C6 -82°; C6-C7-C8-C9 -116°; C7-C8-C9-C10 -47°; hydrogen bond N4-H···O11 2.28 Å | 0.30
- 3: C1-C2-N3-N4 -73°; C2-N3-N4-C5 157°; N3-N4-C5-C6 149°; C6-C7-C8-C9 71°; C7-C8-C9-C10 -170° | 0.51
- 4: C1-C2-N3-N4 177°; C2-N3-N4-C5 168°; N3-N4-C5-C6 5°; C6-C7-C8-C9 -159°; C7-C8-C9-C10 69° | 1.12
- 5: C1-C2-N3-N4 177°; C2-N3-N4-C5 151°; N3-N4-C5-C6 169°; C6-C7-C8-C9 -178°; C7-C8-C9-C10 69°; hydrogen bond N3-H···O11 1.97 Å | 1.13

CCNN[C@@H]1C[C@]1(CCC(=O)OC1CSC1)C(F)(F)F:

- 1: C1-C2-N3-N4 -177°; C2-N3-N4-C5 -153°; N3-N4-C5-C6 165°; C6-C7-C8-C9 152°; C7-C8-C9-C10 -166° | 0.00
- 2: C1-C2-N3-N4 177°; C2-N3-N4-C5 161°; N3-N4-C5-C6 153°; C6-C7-C8-C9 -68°; C7-C8-C9-C10 172° | 0.01
- 3: C1-C2-N3-N4 -70°; C2-N3-N4-C5 -97°; N3-N4-C5-C6 176°; C6-C7-C8-C9 142°; C7-C8-C9-C10 -71° | 0.83
- 4: C1-C2-N3-N4 175°; C2-N3-N4-C5 93°; N3-N4-C5-C6 159°; C6-C7-C8-C9 -93°; C7-C8-C9-C10 63° | 1.22
- 5: C1-C2-N3-N4 68°; C2-N3-N4-C5 87°; N3-N4-C5-C6 -93°; C6-C7-C8-C9 -72°; C7-C8-C9-C10 64° | 1.32